Calculated enthalpies of homolysis (isolated molecules, 298.15 K, machine-learned potential, ±1.7 kJ/mol)

**CC(N)N**

bond  radicals formed   enthalpy of homolysis (kJ/mol)
C-N   C[CH]N + [NH2]    346
C-C   [CH3] + N[CH]N    349
C-H   C[C](N)N + [H]    379
N-H   CC([NH])N + [H]   420
C-H   [CH2]C(N)N + [H]  426

**O=C(O)C=CP**

bond  radicals formed       enthalpy of homolysis (kJ/mol)
P-H   O=C(O)C=C[PH] + [H]   320
C-P   [CH]=CC(=O)O + [PH2]  349
C-C   O=[C]O + [CH]=CP      433
C-H   O=C(O)C=[C]P + [H]    440
C-O   O=[C]C=CP + [OH]      457
O-H   [O]C(=O)C=CP + [H]    461
C-H   O=C(O)[C]=CP + [H]    464